Computed conformers of C1CC[C@@H]2C[C@@H]3NCC[C@@H]3CC[C@@H]2NC1 (gas phase, atoms numbered as in the SMILES, hydrogens last, machine-learned potential, ±0.004 eV)

conformer	shape	relative energy (eV)
1	differs in other angles	0.000
2	differs in other angles	0.087
3	differs in other angles	0.104
4	differs in other angles	0.113
5	differs in other angles	0.177